Enthalpies of homolysis (computed, isolated molecules, 298.15 K, some bonds left out, ±0.4 kcal/mol)

**CN(C)C(C)(C)C**

| bond | radicals formed | enthalpy of homolysis (kcal/mol) |
| --- | --- | --- |
| C-N | [CH3] (methyl radical) + C[N]C(C)(C)C | 76.0 |
| C-N | C[N]C + C[C](C)C (tert-butyl radical) | 74.2 |
| C-C | C[C](C)N(C)C + [CH3] (methyl radical) | 80.3 |
| C-H | [CH2]N(C)C(C)(C)C + [H] (hydrogen atom) | 91.2 |
| C-H | [CH2]C(C)(C)N(C)C + [H] (hydrogen atom) | 101.3 |

**CN(C)C(C)(C)CBr**

| bond | radicals formed | enthalpy of homolysis (kcal/mol) |
| --- | --- | --- |
| C-N | [CH3] (methyl radical) + C[N]C(C)(C)CBr | 75.3 |
| C-N | C[N]C + C[C](C)CBr | 69.0 |
| C-C | C[C](C)N(C)C + [CH2]Br | 79.9 |
| C-Br | [CH2]C(C)(C)N(C)C + [Br] (bromine atom) | 70.5 |
| C-H | [CH2]N(C)C(C)(C)CBr + [H] (hydrogen atom) | 90.9 |
| C-H | [CH2]C(C)(CBr)N(C)C + [H] (hydrogen atom) | 101.8 |
| C-H | CN(C)C(C)(C)[CH]Br + [H] (hydrogen atom) | 98.0 |